## Calculated bond strengths (gas phase, 298.15 K, ±2 kJ/mol)

### Cc1cc(-c2ccccc2)no1

bond: radicals formed, bond dissociation enthalpy (kJ/mol)
- C-H: [CH2]c1cc(-c2ccccc2)no1 + hydrogen atom ([H]), 376.7
- C-H: Cc1cc(-c2[c]cccc2)no1 + hydrogen atom ([H]), 470.4
- C-C: methyl radical ([CH3]) + [c]1cc(-c2ccccc2)no1, 471.4
- C-H: Cc1cc(-c2c[c]ccc2)no1 + hydrogen atom ([H]), 471.7
- C-H: Cc1cc(-c2cc[c]cc2)no1 + hydrogen atom ([H]), 472.5
- C-H: Cc1[c]c(-c2ccccc2)no1 + hydrogen atom ([H]), 504.5
- C-C: Cc1c[c]no1 + phenyl radical ([c]1ccccc1), 514.6

### methoxyacetylene (C#COC)

- C-O: C#C[O] + methyl radical ([CH3]), 210.0
- C-H: C#CO[CH2] + hydrogen atom ([H]), 418.1
- C-O: [C]#C + methoxy radical (C[O]), 474.5
- C-H: [C]#COC + hydrogen atom ([H]), 525.5

### O=C(Cc1ccc(F)cc1)NCB(O)O

- C-C: O=[C]NCB(O)O + [CH2]c1ccc(F)cc1, 323.0
- C-H: O=C(Cc1ccc(F)cc1)N[CH]B(O)O + hydrogen atom ([H]), 358.2
- C-H: O=C([CH]c1ccc(F)cc1)NCB(O)O + hydrogen atom ([H]), 365.1
- C-N: [NH]C(=O)Cc1ccc(F)cc1 + [CH2]B(O)O, 392.8
- C-N: O=[C]Cc1ccc(F)cc1 + [NH]CB(O)O, 410.9
- C-B: [CH2]NC(=O)Cc1ccc(F)cc1 + O[B]O, 411.7
- C-C: [CH2]C(=O)NCB(O)O + Fc1cc[c]cc1, 415.6
- N-H: O=C(Cc1ccc(F)cc1)[N]CB(O)O + hydrogen atom ([H]), 444.5
- C-H: O=C(Cc1[c]cc(F)cc1)NCB(O)O + hydrogen atom ([H]), 471.8
- O-H: [O]B(O)CNC(=O)Cc1ccc(F)cc1 + hydrogen atom ([H]), 479.7
- C-H: O=C(Cc1c[c]c(F)cc1)NCB(O)O + hydrogen atom ([H]), 481.7
- C-F: O=C(Cc1cc[c]cc1)NCB(O)O + fluorine atom ([F]), 523.0
- B-O: O=C(Cc1ccc(F)cc1)NC[B]O + hydroxyl radical ([OH]), 636.8

### C#Cc1cccc(C(=O)COC)c1

- C-O: C#Cc1cccc(C([CH2])=O)c1 + methoxy radical (C[O]), 324.0
- C-C: C#Cc1cccc([C]=O)c1 + [CH2]OC, 329.2
- C-O: C#Cc1cccc(C(=O)C[O])c1 + methyl radical ([CH3]), 350.5
- C-H: C#Cc1cccc(C(=O)[CH]OC)c1 + hydrogen atom ([H]), 354.7
- C-H: C#Cc1cccc(C(=O)CO[CH2])c1 + hydrogen atom ([H]), 404.9
- C-C: C#Cc1c[c]ccc1 + COC[C]=O, 405.5
- C-H: C#Cc1cc[c]c(C(=O)COC)c1 + hydrogen atom ([H]), 469.9
- C-H: C#Cc1c[c]cc(C(=O)COC)c1 + hydrogen atom ([H]), 472.6
- C-H: C#Cc1[c]c(C(=O)COC)ccc1 + hydrogen atom ([H]), 472.6
- C-H: C#Cc1[c]ccc(C(=O)COC)c1 + hydrogen atom ([H]), 477.1
- C-H: [C]#Cc1cccc(C(=O)COC)c1 + hydrogen atom ([H]), 550.2
- C-C: [C]#C + COCC(=O)c1c[c]ccc1, 583.5